Conformers, computed (isolated molecules, atoms numbered as in the SMILES, hydrogens last, machine-learned potential, ±0.1 kcal/mol)

O=C(CCc1ccccc1)OC(=O)CB(O)O:

conformer: shape, relative energy (kcal/mol)
1: O1-C2-C3-C4 -131°; C2-C3-C4-C5 46°; C3-C4-C5-C6 -130°; O1-C2-O11-C12 15°; C2-O11-C12-O13 -129°; hydrogen bond O16-H···O13 2.13 Å, 0.00
2: O1-C2-C3-C4 25°; C2-C3-C4-C5 71°; C3-C4-C5-C6 -97°; O1-C2-O11-C12 8°; C2-O11-C12-O13 -124°; hydrogen bond O16-H···O13 2.21 Å, 0.64
3: O1-C2-C3-C4 54°; C2-C3-C4-C5 73°; C3-C4-C5-C6 99°; O1-C2-O11-C12 148°; C2-O11-C12-O13 -25°, 2.72

NC[C@H]1CNC[C@H](/C=C\[C@@H]2CCCCCO2)CSC1:

1: H20-N1-C2-C3 -178°; N1-C2-C3-C4 161°; C6-C7-C8-C9 104°; C8-C9-C10-C11 -100°, 0.00
2: H20-N1-C2-C3 62°; N1-C2-C3-C4 166°; C6-C7-C8-C9 100°; C8-C9-C10-C11 87°, 1.25
3: H20-N1-C2-C3 -171°; N1-C2-C3-C4 65°; C6-C7-C8-C9 124°; C8-C9-C10-C11 -91°, 3.24
4: H20-N1-C2-C3 55°; N1-C2-C3-C4 58°; C6-C7-C8-C9 -48°; C8-C9-C10-C11 -127°, 3.25
5: H20-N1-C2-C3 76°; N1-C2-C3-C4 -67°; C6-C7-C8-C9 114°; C8-C9-C10-C11 -87°, 3.65

COC(=O)N[C@H](C(=O)O)N(C)C:

1: C1-O2-C3-O4 0°; O2-C3-N5-C6 -15°; C3-N5-C6-C7 -136°; N5-C6-C7-O8 17°; C6-C7-O9-H18 10°; hydrogen bond O9-H···N10 1.99 Å, 0.00
2: C1-O2-C3-O4 0°; O2-C3-N5-C6 -8°; C3-N5-C6-C7 -135°; N5-C6-C7-O8 -23°; C6-C7-O9-H18 178°, 1.88
3: C1-O2-C3-O4 0°; O2-C3-N5-C6 177°; C3-N5-C6-C7 -134°; N5-C6-C7-O8 154°; C6-C7-O9-H18 -179°, 2.43
4: C1-O2-C3-O4 1°; O2-C3-N5-C6 -171°; C3-N5-C6-C7 -64°; N5-C6-C7-O8 -33°; C6-C7-O9-H18 177°, 2.69
5: C1-O2-C3-O4 0°; O2-C3-N5-C6 -169°; C3-N5-C6-C7 -63°; N5-C6-C7-O8 157°; C6-C7-O9-H18 -178°, 2.78

O=[N+]([O-])/C(COc1ccccc1)=N/O:

1: O1-N2-C4-C5 -40°; N2-C4-C5-O6 -51°; C4-C5-O6-C7 -70°; C5-O6-C7-C8 174°; C4-N13-O14-H22 -179°, 0.00
2: O1-N2-C4-C5 -32°; N2-C4-C5-O6 -61°; C4-C5-O6-C7 174°; C5-O6-C7-C8 -175°; C4-N13-O14-H22 -179°, 0.55
3: O1-N2-C4-C5 -36°; N2-C4-C5-O6 -56°; C4-C5-O6-C7 173°; C5-O6-C7-C8 -173°; C4-N13-O14-H22 -179°, 0.57
4: O1-N2-C4-C5 -38°; N2-C4-C5-O6 -60°; C4-C5-O6-C7 -68°; C5-O6-C7-C8 -67°; C4-N13-O14-H22 -178°, 1.56

O=[N+]([O-])/C(COc1ccccc1)=N\O:

1: O1-N2-C4-C5 -69°; N2-C4-C5-O6 -51°; C4-C5-O6-C7 -74°; C5-O6-C7-C8 178°; C4-N13-O14-H22 180°, 0.00
2: O1-N2-C4-C5 -116°; N2-C4-C5-O6 57°; C4-C5-O6-C7 -176°; C5-O6-C7-C8 178°; C4-N13-O14-H22 179°, 0.31

c1nnc(NCc2ccsn2)[nH]1:

1: N3-C4-N5-C6 144°; C4-N5-C6-C7 89°; N5-C6-C7-C8 95°; hydrogen bond N12-H···N11 2.05 Å, 0.00
2: N3-C4-N5-C6 -148°; C4-N5-C6-C7 -87°; N5-C6-C7-C8 -88°; hydrogen bond N12-H···N11 2.07 Å, 0.02
3: N3-C4-N5-C6 -11°; C4-N5-C6-C7 -76°; N5-C6-C7-C8 88°, 0.78
4: N3-C4-N5-C6 -9°; C4-N5-C6-C7 -163°; N5-C6-C7-C8 -162°, 1.05
5: N3-C4-N5-C6 -166°; C4-N5-C6-C7 57°; N5-C6-C7-C8 75°; hydrogen bond N12-H···N11 2.24 Å, 1.32

19
c1nnc(NCc2ccsn2)[nH]1 conformer 1, 0.00 kcal/mol
C -3.192 0.191 -0.723
N -3.763 0.647 0.354
N -2.777 0.753 1.328
C -1.660 0.365 0.772
N -0.420 0.372 1.388
C 0.504 -0.712 1.068
C 1.364 -0.375 -0.121
C 2.668 0.175 -0.055
C 3.161 0.389 -1.313
S 2.001 -0.089 -2.453
N 0.891 -0.571 -1.342
N -1.854 -0.011 -0.518
H -3.687 -0.017 -1.654
H -0.540 0.527 2.376
H 1.149 -0.864 1.930
H -0.023 -1.649 0.870
H 3.195 0.393 0.860
H 4.120 0.788 -1.600
H -1.136 -0.311 -1.166

19
c1nnc(NCc2ccsn2)[nH]1 conformer 2, 0.02 kcal/mol
C -0.042 -2.618 1.904
N 0.490 -2.234 3.027
N 0.703 -0.864 2.934
C 0.296 -0.502 1.747
N 0.384 0.780 1.234
C -0.655 1.219 0.310
C -0.328 0.832 -1.107
C 0.433 1.615 -2.012
C 0.580 0.959 -3.203
S -0.211 -0.539 -3.115
N -0.736 -0.338 -1.570
N -0.193 -1.560 1.048
H -0.341 -3.622 1.661
H 0.576 1.429 1.979
H -1.635 0.809 0.570
H -0.715 2.303 0.372
H 0.840 2.587 -1.787
H 1.096 1.286 -4.091
H -0.541 -1.543 0.098

19
c1nnc(NCc2ccsn2)[nH]1 conformer 3, 0.78 kcal/mol
C -0.125 -3.219 -0.577
N -1.190 -2.534 -0.858
N -1.110 -1.337 -0.150
C 0.004 -1.370 0.533
N 0.442 -0.425 1.435
C -0.298 0.838 1.452
C 0.028 1.730 0.287
C -0.609 1.704 -0.982
C -0.033 2.622 -1.816
S 1.218 3.418 -0.988
N 1.020 2.596 0.422
N 0.676 -2.532 0.298
H 0.123 -4.188 -0.970
H 1.440 -0.281 1.410
H -1.357 0.592 1.457
H -0.045 1.356 2.373
H -1.413 1.032 -1.235
H -0.286 2.850 -2.838
H 1.513 -2.853 0.747

19
c1nnc(NCc2ccsn2)[nH]1 conformer 4, 1.05 kcal/mol
C 3.783 -0.430 -1.289
N 3.008 -0.765 -2.275
N 1.695 -0.689 -1.814
C 1.753 -0.315 -0.563
N 0.684 -0.179 0.289
C -0.622 -0.296 -0.334
C -1.674 0.259 0.576
C -3.062 -0.019 0.464
C -3.762 0.677 1.409
S -2.678 1.594 2.340
N -1.333 1.100 1.533
N 3.045 -0.129 -0.173
H 4.856 -0.376 -1.322
H 0.730 0.606 0.924
H -0.653 0.233 -1.292
H -0.829 -1.344 -0.551
H -3.496 -0.687 -0.262
H -4.824 0.681 1.589
H 3.379 0.078 0.750